**Computed conformers (gas phase, atoms numbered as in the SMILES, hydrogens last, ±0.4 kJ/mol)**

**C=C[C@H](CC(C)(C)C)C(=O)O**

| conformer | shape | ΔE (kJ/mol) |
| --- | --- | --- |
| 1 | C1-C2-C3-C4 -121°; C2-C3-C4-C5 163°; C3-C4-C5-C6 58°; C2-C3-C9-O10 76°; C3-C9-O11-H27 177° | 0.00 |
| 2 | C1-C2-C3-C4 13°; C2-C3-C4-C5 158°; C3-C4-C5-C6 -68°; C2-C3-C9-O10 95°; C3-C9-O11-H27 176° | 4.01 |
| 3 | C1-C2-C3-C4 -126°; C2-C3-C4-C5 88°; C3-C4-C5-C6 -57°; C2-C3-C9-O10 34°; C3-C9-O11-H27 -177° | 7.46 |
| 4 | C1-C2-C3-C4 119°; C2-C3-C4-C5 159°; C3-C4-C5-C6 -65°; C2-C3-C9-O10 -99°; C3-C9-O11-H27 -178° | 7.68 |
| 5 | C1-C2-C3-C4 -95°; C2-C3-C4-C5 -57°; C3-C4-C5-C6 -168°; C2-C3-C9-O10 4°; C3-C9-O11-H27 178° | 13.42 |

**C[C@H](C[C@@H](C)[C@H](C(=O)C(N)=O)[C@H](C)c1nnc[nH]1)[C@@H]1CCNC1**

| conformer | shape | ΔE (kJ/mol) |
| --- | --- | --- |
| 1 | C1-C2-C3-C4 51°; C2-C3-C4-C5 -78°; C3-C4-C6-C7 -173°; C4-C6-C7-O8 -31°; C6-C7-C9-N10 -179°; hydrogen bond N18-H···O11 2.10 Å; hydrogen bond N22-H···N16 2.22 Å | 0.00 |
| 2 | C1-C2-C3-C4 55°; C2-C3-C4-C5 58°; C3-C4-C6-C7 -57°; C4-C6-C7-O8 -48°; C6-C7-C9-N10 172° | 4.74 |
| 3 | C1-C2-C3-C4 57°; C2-C3-C4-C5 57°; C3-C4-C6-C7 175°; C4-C6-C7-O8 -45°; C6-C7-C9-N10 168° | 6.56 |
| 4 | C1-C2-C3-C4 57°; C2-C3-C4-C5 135°; C3-C4-C6-C7 -62°; C4-C6-C7-O8 -75°; C6-C7-C9-N10 171° | 8.20 |
| 5 | C1-C2-C3-C4 67°; C2-C3-C4-C5 57°; C3-C4-C6-C7 -76°; C4-C6-C7-O8 -24°; C6-C7-C9-N10 177°; hydrogen bond N18-H···O11 2.17 Å | 13.23 |

**C[C@H](C[C@@H](C)[C@@H](C(=O)C(N)=O)[C@H](C)c1nnc[nH]1)[C@H]1CCNC1**

| conformer | shape | ΔE (kJ/mol) |
| --- | --- | --- |
| 1 | C1-C2-C3-C4 78°; C2-C3-C4-C5 75°; C3-C4-C6-C7 157°; C4-C6-C7-O8 97°; C6-C7-C9-N10 171° | 0.00 |
| 2 | C1-C2-C3-C4 81°; C2-C3-C4-C5 78°; C3-C4-C6-C7 -52°; C4-C6-C7-O8 85°; C6-C7-C9-N10 168° | 3.35 |
| 3 | C1-C2-C3-C4 58°; C2-C3-C4-C5 52°; C3-C4-C6-C7 -69°; C4-C6-C7-O8 3°; C6-C7-C9-N10 -171° | 7.20 |
| 4 | C1-C2-C3-C4 65°; C2-C3-C4-C5 150°; C3-C4-C6-C7 159°; C4-C6-C7-O8 97°; C6-C7-C9-N10 169° | 10.67 |
| 5 | C1-C2-C3-C4 54°; C2-C3-C4-C5 63°; C3-C4-C6-C7 -72°; C4-C6-C7-O8 -94°; C6-C7-C9-N10 -179° | 12.55 |

**CC(C)[C@]12CC[C@H](CO)[C@H]1NCC[C@H](C(F)(F)F)C2**

| conformer | shape | ΔE (kJ/mol) |
| --- | --- | --- |
| 1 | C1-C2-C4-C5 -69°; C6-C7-C8-O9 -180°; C7-C8-O9-H34 -174°; C13-C14-C15-F16 56° | 0.00 |
| 2 | C1-C2-C4-C5 171°; C6-C7-C8-O9 -62°; C7-C8-O9-H34 176°; C13-C14-C15-F16 -64° | 1.82 |
| 3 | C1-C2-C4-C5 -174°; C6-C7-C8-O9 175°; C7-C8-O9-H34 177°; C13-C14-C15-F16 -67° | 2.52 |
| 4 | C1-C2-C4-C5 49°; C6-C7-C8-O9 61°; C7-C8-O9-H34 63°; C13-C14-C15-F16 56° | 5.25 |
| 5 | C1-C2-C4-C5 49°; C6-C7-C8-O9 172°; C7-C8-O9-H34 58°; C13-C14-C15-F16 56° | 7.88 |

**CC(C)[C@]12CC[C@H](CO)[C@H]1NCC[C@@H](C(F)(F)F)C2**

| conformer | shape | ΔE (kJ/mol) |
| --- | --- | --- |
| 1 | C1-C2-C4-C5 52°; C6-C7-C8-O9 178°; C7-C8-O9-H34 33°; C13-C14-C15-F16 -54°; hydrogen bond O9-H···N11 2.03 Å | 0.00 |
| 2 | C1-C2-C4-C5 67°; C6-C7-C8-O9 179°; C7-C8-O9-H34 35°; C13-C14-C15-F16 -180°; hydrogen bond O9-H···N11 2.02 Å | 9.88 |
| 3 | C1-C2-C4-C5 52°; C6-C7-C8-O9 -58°; C7-C8-O9-H34 76°; C13-C14-C15-F16 -174° | 12.29 |
| 4 | C1-C2-C4-C5 52°; C6-C7-C8-O9 65°; C7-C8-O9-H34 -179°; C13-C14-C15-F16 66° | 14.40 |
| 5 | C1-C2-C4-C5 52°; C6-C7-C8-O9 63°; C7-C8-O9-H34 70°; C13-C14-C15-F16 -174° | 14.53 |

**CC[C@H](CP(C)C)N=O**

| conformer | shape | ΔE (kJ/mol) |
| --- | --- | --- |
| 1 | C1-C2-C3-C4 -175°; C2-C3-C4-P5 73°; C3-C4-P5-C6 178°; C2-C3-N8-O9 -123° | 0.00 |
| 2 | C1-C2-C3-C4 -176°; C2-C3-C4-P5 173°; C3-C4-P5-C6 -175°; C2-C3-N8-O9 -113° | 2.96 |
| 3 | C1-C2-C3-C4 178°; C2-C3-C4-P5 61°; C3-C4-P5-C6 -97°; C2-C3-N8-O9 -133° | 3.04 |
| 4 | C1-C2-C3-C4 49°; C2-C3-C4-P5 58°; C3-C4-P5-C6 173°; C2-C3-N8-O9 -132° | 3.12 |
| 5 | C1-C2-C3-C4 -177°; C2-C3-C4-P5 175°; C3-C4-P5-C6 -77°; C2-C3-N8-O9 -112° | 3.34 |